Calculated bond dissociation enthalpies (isolated molecules, 298.15 K, some bonds left out, machine-learned potential, ±0.5 kcal/mol)

CC(=O)OCCC=O:

bond: radicals formed, bond dissociation enthalpy (kcal/mol)
C-O: acetyl radical (C[C]=O) + [O]CCC=O, 99.9
C-H: [CH2]C(=O)OCCC=O + hydrogen atom ([H]), 98.2
C-H: CC(=O)O[CH]CC=O + hydrogen atom ([H]), 98.2
C-C: methyl radical ([CH3]) + O=[C]OCCC=O, 94.4
C-H: CC(=O)OC[CH]C=O + hydrogen atom ([H]), 92.2
C-H: CC(=O)OCC[C]=O + hydrogen atom ([H]), 89.4
C-O: CC([O])=O + [CH2]CC=O, 88.0
C-C: [CH2]COC(C)=O + formyl radical ([CH]=O), 83.8
C-C: [CH2]OC(C)=O + [CH2]C=O, 81.9

CSCC(=O)CCl:

C-H: [CH2]SCC(=O)CCl + hydrogen atom ([H]), 94.5
C-H: CSCC(=O)[CH]Cl + hydrogen atom ([H]), 89.6
C-H: CS[CH]C(=O)CCl + hydrogen atom ([H]), 85.4
C-C: CSC[C]=O + [CH2]Cl, 80.6
C-C: [CH2]SC + O=[C]CCl, 76.7
C-Cl: [CH2]C(=O)CSC + chlorine atom ([Cl]), 75.8
C-S: methyl radical ([CH3]) + O=C(C[S])CCl, 75.1
C-S: C[S] + [CH2]C(=O)CCl, 67.1

C=CCC(C#N)CCC:

C-C: C=CC[CH]CCC + [C]#N, 120.5
C-H: [CH]=CCC(C#N)CCC + hydrogen atom ([H]), 111.6
C-H: C=[C]CC(C#N)CCC + hydrogen atom ([H]), 108.3
C-C: vinyl radical ([CH]=C) + [CH2]C(C#N)CCC, 101.8
C-H: [CH2]CCC(C#N)CC=C + hydrogen atom ([H]), 101.5
C-H: C=CCC(C#N)[CH]CC + hydrogen atom ([H]), 100.4
C-H: C=CCC(C#N)C[CH]C + hydrogen atom ([H]), 98.9
C-C: [CH2]C(C#N)CC=C + ethyl radical ([CH2]C), 90.7
C-H: C=CC[C](C#N)CCC + hydrogen atom ([H]), 90.5
C-C: [CH2]CC(C#N)CC=C + methyl radical ([CH3]), 90.0
C-H: C=C[CH]C(C#N)CCC + hydrogen atom ([H]), 87.1
C-C: C=CC[CH]C#N + [CH2]CC, 82.6
C-C: allyl radical ([CH2]C=C) + CCC[CH]C#N, 67.5

FC(F)c1nnno1:

C-F: fluorine atom ([F]) + F[CH]c1nnno1, 106.8
C-H: F[C](F)c1nnno1 + hydrogen atom ([H]), 97.0